**Geometry (computed, isolated molecules, Å, at the energy minimum)**

**COC(=O)[C@@H]1CC[C@@H]2C[C@@H]3OC[C@@H]([Si](C)(C)C)[C@]3(C)[C@H]21, C16H28O3Si**

48
C16H28O3Si
C 1.3535 4.2427 0.0006
O 0.5997 3.3115 0.7846
C 1.1326 2.0794 0.8581
O 2.1526 1.7674 0.2944
C 0.3313 1.1888 1.7646
C 0.9421 1.2094 3.2134
C 1.0511 -0.2696 3.6682
C 0.0955 -0.9769 2.7249
C 0.1619 -2.4482 2.3489
C -0.5352 -2.4699 0.9789
O 0.1651 -3.2856 0.0579
C -0.0821 -2.7168 -1.2187
C 0.0756 -1.2067 -1.0200
Si -0.4638 -0.1995 -2.5225
C 0.5966 -0.8016 -3.9424
C -2.2603 -0.4561 -2.9895
C -0.1305 1.6205 -2.2646
C -0.5315 -1.0029 0.3919
C -1.9483 -0.4411 0.3806
C 0.3786 -0.2867 1.3986
H 0.8225 5.1845 0.0773
H 2.3631 4.3362 0.3918
H 1.3998 3.9131 -1.0339
H -0.6930 1.5581 1.7974
H 1.9171 1.6952 3.2168
H 0.2939 1.7803 3.8758
H 0.8110 -0.3890 4.7233
H 2.0647 -0.6417 3.5085
H -0.9299 -0.7306 3.0283
H -0.3035 -3.1207 3.0672
H 1.1996 -2.7559 2.2066
H -1.5707 -2.8254 1.0596
H 0.6297 -3.1464 -1.9201
H -1.0988 -2.9733 -1.5475
H 1.1533 -1.0197 -0.9410
H 0.4082 -1.8533 -4.1648
H 1.6580 -0.6944 -3.7124
H 0.3923 -0.2309 -4.8498
H -2.5327 -1.5128 -2.9904
H -2.4303 -0.0746 -3.9982
H -2.9415 0.0658 -2.3186
H -0.3538 2.1768 -3.1772
H 0.9213 1.7762 -2.0200
H -0.7303 2.0491 -1.4597
H -2.6029 -1.0676 -0.2257
H -2.3693 -0.4087 1.3871
H -1.9788 0.5712 -0.0251
H 1.4168 -0.5198 1.1366

Rotational constants (GHz): 0.369, 0.307, 0.196

**COC(=O)[C@@H]1CC[C@@H]2C[C@@H]3OC[C@H]([Si](C)(C)C)[C@@]3(C)[C@@H]21, C16H28O3Si**

48
C16H28O3Si
C -2.3376 0.6489 -3.1497
O -0.9219 0.7027 -2.9465
C -0.5442 1.3340 -1.8246
O -1.3345 1.8560 -1.0749
C 0.9509 1.3506 -1.6121
C 1.7697 1.1013 -2.8914
C 2.0327 -0.4019 -2.9000
C 2.3955 -0.6887 -1.4477
C 2.1727 -2.1185 -0.8925
C 1.6682 -1.7481 0.4825
O 1.0527 -2.6745 1.3430
C 0.2685 -1.8648 2.2512
C 0.2801 -0.3998 1.7236
Si -1.1478 0.6525 2.3758
C -1.2487 0.2593 4.2066
C -2.8132 0.2878 1.6087
C -0.7176 2.4556 2.1689
C 0.6266 -0.6517 0.2439
C -0.5685 -1.2454 -0.5093
C 1.4993 0.3002 -0.5932
H -2.7510 1.6522 -3.2043
H -2.8140 0.1114 -2.3327
H -2.4770 0.1215 -4.0864
H 1.1374 2.3473 -1.2138
H 2.7200 1.6312 -2.7980
H 1.2710 1.4628 -3.7876
H 2.8202 -0.6873 -3.5968
H 1.1237 -0.9347 -3.1831
H 3.4407 -0.4107 -1.2976
H 1.4239 -2.6658 -1.4636
H 3.0890 -2.7050 -0.8779
H 2.5137 -1.2791 1.0109
H 0.6933 -1.9288 3.2537
H -0.7351 -2.2948 2.2764
H 1.1620 0.0881 2.1626
H -1.9877 0.8974 4.6945
H -0.2903 0.4235 4.7026
H -1.5415 -0.7773 4.3822
H -2.8869 0.7098 0.6067
H -3.0166 -0.7828 1.5548
H -3.5947 0.7422 2.2215
H -1.4818 3.0871 2.6259
H 0.2347 2.6878 2.6494
H -0.6532 2.7173 1.1133
H -0.3460 -1.4199 -1.5597
H -0.8448 -2.2021 -0.0679
H -1.4309 -0.5882 -0.4535
H 2.1388 0.8416 0.1062

Rotational constants (GHz): 0.429, 0.289, 0.215

**COC(=O)[C@@H]1CC[C@@H]2C[C@H]3OC[C@@H]([Si](C)(C)C)[C@]3(C)[C@H]21, C16H28O3Si**

48
C16H28O3Si
C -4.2191 0.6664 -1.4351
O -3.4299 -0.2162 -0.6296
C -2.5709 0.4002 0.2001
O -2.4588 1.5997 0.2626
C -1.8245 -0.5864 1.0518
C -2.4888 -0.6826 2.4759
C -1.3316 -0.7014 3.5167
C -0.1366 -1.0423 2.6444
C 1.3641 -0.8656 2.9970
C 1.8182 -0.0074 1.8192
O 3.1237 -0.0615 1.2986
C 3.0067 0.6303 0.0351
C 1.4866 0.7126 -0.3448
Si 1.1852 0.6651 -2.2055
C 1.9663 -0.8068 -3.0601
C 1.9731 2.2179 -2.8916
C -0.6475 0.6855 -2.5610
C 0.8992 -0.3231 0.6283
C 1.1154 -1.7385 0.0937
C -0.4079 -0.1670 1.4008
H -4.8017 1.3334 -0.8050
H -3.5779 1.2564 -2.0847
H -4.8679 0.0239 -2.0193
H -1.8475 -1.5612 0.5655
H -3.1473 0.1690 2.6417
H -3.0957 -1.5833 2.5411
H -1.2068 0.2836 3.9687
H -1.5197 -1.4182 4.3144
H -0.2819 -2.0798 2.3314
H 1.8785 -1.8252 3.0253
H 1.5297 -0.3652 3.9498
H 1.6026 1.0358 2.0955
H 3.6005 0.0658 -0.6846
H 3.4347 1.6304 0.1262
H 1.1173 1.6961 -0.0283
H 3.0162 -0.9308 -2.7916
H 1.4508 -1.7396 -2.8353
H 1.9227 -0.6547 -4.1406
H 1.5443 3.1116 -2.4356
H 1.8265 2.2899 -3.9705
H 3.0484 2.2316 -2.7034
H -1.1276 1.5335 -2.0705
H -0.8264 0.7657 -3.6350
H -1.1365 -0.2262 -2.2115
H 0.3787 -1.9637 -0.6796
H 2.1053 -1.8339 -0.3488
H 1.0327 -2.5020 0.8644
H -0.4750 0.8781 1.7240

Rotational constants (GHz): 0.369, 0.303, 0.191